Isomers of C10H16N2O6S2, computed (gas phase, 298.15 K, ±0.013 eV):

{"isomer": "C=C[C@@H](S)[C@@]1(S(=O)(=O)[C@@H](NO)C(=O)O)C[C@@]1(C)/C=N\\O", "enthalpy_above_the_lowest_of_these_ev": 0.000}
{"isomer": "C=C[C@@H](S)[C@@]1(S(=O)(=O)[C@@H](NO)C(=O)O)C[C@]1(C)/C=N\\O", "enthalpy_above_the_lowest_of_these_ev": 0.022}
{"isomer": "C=C[C@@H](S)[C@@]1(S(=O)(=O)[C@@H](NO)C(=O)O)C[C@]1(C)/C=N/O", "enthalpy_above_the_lowest_of_these_ev": 0.023}
{"isomer": "C=C[C@@H](S)[C@@]1(S(=O)(=O)[C@H](NO)C(=O)O)C[C@]1(C)/C=N\\O", "enthalpy_above_the_lowest_of_these_ev": 0.059}